Enthalpies of isomers (computed, gas phase, 298.15 K)

C9H11N7O2 (±0.8 kcal/mol)

isomer	ΔH relative to the lowest isomer listed (kcal/mol)
CCOc1cnnnc1NC(=O)Nc1ncc[nH]1	0.0
COC(=O)[C@H]1C[C@@H](/N=C/n2nnnc2C#N)CN1	34.9
CC(C)(C)N(C(=O)c1nnno1)c1cncnn1	54.7
C=C(CC)n1nnc(Cc2ncc([N+](=O)[O-])[nH]2)n1	72.0

C7H9NO (±0.19 kcal/mol)

isomer	ΔH relative to the lowest isomer listed (kcal/mol)
C#C[C@H]1C(=O)N[C@@H]1CC	0.0
C#C[C@H]1C(=O)N[C@H]1CC	0.0

C7H13NO3 (±0.2 kcal/mol)

isomer	ΔH relative to the lowest isomer listed (kcal/mol)
CN(C)C/C=C\CC(=O)OO	0.0
CN(C)C/C=C/CC(=O)OO	0.2

C12H11NO2 (±0.2 kcal/mol)

isomer	ΔH relative to the lowest isomer listed (kcal/mol)
CC(=O)O/C(C)=C\c1ccc(C#N)cc1	0.0
CC(=O)O/C(C)=C/c1ccc(C#N)cc1	1.1

C12H14N2O2 (±0.7 kcal/mol)

isomer	ΔH relative to the lowest isomer listed (kcal/mol)
CC(=O)NCC(=O)/N=C/Cc1ccccc1	0.0
CC(=O)CCC(=O)/N=C/c1ccc(N)cc1	1.7
CN(Cc1ccc(C#N)cc1)C(=O)CCO	6.0
COCCNC(=O)Cc1ccc(C#N)cc1	10.2

C10H16F2O (±0.6 kcal/mol)

isomer	ΔH relative to the lowest isomer listed (kcal/mol)
CC(C)(C)[C@H]1CC[C@H](C(F)F)C1=O	0.0
C[C@]1(C(F)F)OCC[C@H]2CCC[C@H]21	8.2
OCC[C@H]1C[C@H](F)[C@H]2C[C@@H](F)C[C@@H]12	9.3
C=C[C@H](O/C=C/C(F)F)C(C)(C)C	37.9
C=CO[C@H](/C=C/C(F)F)C(C)(C)C	38.1
C=C[C@H](CCO)C[C@H](C=C)C(F)F	39.6
C=C(CO/C=C/C(C)(C)C)C(F)F	40.7
C=C[C@H](COC)C[C@H](C=C)C(F)F	47.1

C4H5BrO2 (±0.17 kcal/mol)

isomer	ΔH relative to the lowest isomer listed (kcal/mol)
O=C(O)/C=C/CBr	0.0
O=C(O)/C=C\CBr	1.1

C6H10OS2 (±0.19 kcal/mol)

isomer	ΔH relative to the lowest isomer listed (kcal/mol)
C=CCS/C=C/[S@](C)=O	0.0
C=CCS/C=C\[S@](C)=O	2.3